Proton affinities (computed, gas phase, 298.15 K, ±0.5 kcal/mol)

CSC1SCCCS1

ion formed	atom	proton affinity (kcal/mol)
C[SH+]C1SCCCS1	S	204.1
CSC1SCCC[SH+]1	S	202.9

CSCC1CC1S

ion formed	atom	proton affinity (kcal/mol)
C[SH+]CC1CC1S	S	205.9
CSCC1CC1[SH2+]	S	195.4

CSCC1CCCS1

ion formed	atom	proton affinity (kcal/mol)
CSCC1CCC[SH+]1	S	209.3
C[SH+]CC1CCCS1	S	208.7

CSCOC(=O)C1CC1

ion formed	atom	proton affinity (kcal/mol)
CSCOC(=[OH+])C1CC1	O	206.2
C[SH+]COC(=O)C1CC1	S	200.8
CSC[OH+]C(=O)C1CC1	O	185.9

CSCOc1nnno1

ion formed	atom	proton affinity (kcal/mol)
CSCOc1[nH+]nno1	N	200.1
CSCOc1n[nH+]no1	N	189.7
C[SH+]COc1nnno1	S	188.0
CSCOc1nn[nH+]o1	N	181.8

CSCc1ccccn1

ion formed	atom	proton affinity (kcal/mol)
CSCc1cccc[nH+]1	N	228.9

CSCc1ccoc1

ion formed	atom	proton affinity (kcal/mol)
C[SH+]Cc1ccoc1	S	202.2

CSc1c[nH]nn1

ion formed	atom	proton affinity (kcal/mol)
CSc1c[nH]n[nH+]1	N	216.9
CSc1c[nH][nH+]n1	N	204.7
C[SH+]c1c[nH]nn1	S	195.7

CSc1cc(N)c[nH]1

ion formed	atom	proton affinity (kcal/mol)
CSc1cc([NH3+])c[nH]1	N	216.1
C[SH+]c1cc(N)c[nH]1	S	201.6

CSc1cc[nH]c1

ion formed	atom	proton affinity (kcal/mol)
C[SH+]c1cc[nH]c1	S	205.8

CSc1ccnnn1

ion formed	atom	proton affinity (kcal/mol)
CSc1cc[nH+]nn1	N	215.8
CSc1ccn[nH+]n1	N	215.5
CSc1ccnn[nH+]1	N	211.7
C[SH+]c1ccnnn1	S	182.1

CSc1ccns1

ion formed	atom	proton affinity (kcal/mol)
CSc1cc[nH+]s1	N	216.3
C[SH+]c1ccns1	S	188.7